## Proton affinities, calculated (isolated molecules, 298.15 K, ±1.8 kJ/mol)

### CC(=NO)C(=O)O

| ion formed | atom | proton affinity (kJ/mol) |
| --- | --- | --- |
| CC(=[NH+]O)C(=O)O | N | 838 |
| CC(=NO)C(O)=[OH+] | O | 817 |
| CC(=NO)C(=O)[OH2+] | O | 733 |

### CC(=NO)C(C)C

| ion formed | atom | proton affinity (kJ/mol) |
| --- | --- | --- |
| CC(=[NH+]O)C(C)C | N | 891 |

### CC(=NO)C(F)F

| ion formed | atom | proton affinity (kJ/mol) |
| --- | --- | --- |
| CC(=[NH+]O)C(F)F | N | 815 |
| CC(=N[OH2+])C(F)F | O | 715 |

### CC(=NO)C1CC1

| ion formed | atom | proton affinity (kJ/mol) |
| --- | --- | --- |
| CC(=[NH+]O)C1CC1 | N | 899 |
| CC(=N[OH2+])C1CC1 | O | 782 |